**Bonds broken and formed (calculated, isolated molecules, 298.15 K, bond dissociation enthalpies in kcal/mol, ±0.5 kcal/mol)**

CC(C)CC(=O)CCl + bromine, BrBr → CC(CBr)CC(=O)CCl + hydrogen bromide, Br: ΔH -11.2 kcal/mol
  broken: C-H in CC(C)CC(=O)CCl 101.9, Br-Br in bromine, BrBr 46.0
  formed: C-Br in CC(CBr)CC(=O)CCl 71.9, H-Br in hydrogen bromide, Br 87.2